Computed geometry (isolated molecules, Å, at the energy minimum)

20
C6H11FO2
H 0.218 1.983 -0.756
H -0.355 1.113 -2.187
H -1.022 -0.811 -0.658
O 0.276 0.920 1.672
C -1.926 0.206 2.935
H 1.800 -1.933 -1.639
C -0.096 -0.685 -0.094
O -1.590 -0.350 1.698
F -1.309 -0.499 3.930
H 1.844 0.162 -0.300
C 0.988 -0.040 -0.947
H 2.190 -0.557 -2.671
H -1.598 1.239 2.998
C 0.506 1.280 -1.536
H -2.998 0.087 3.045
C 1.414 -1.000 -2.050
H 0.205 -1.688 0.224
H 1.289 1.743 -2.134
C -0.404 0.073 1.165
H 0.568 -1.242 -2.696
SMILES: CC(C)CC(=O)OCF

22
C6H13NO2
H 0.351 -0.819 3.227
H -2.419 -1.352 1.924
H -1.930 -1.179 0.240
H 1.056 -0.600 0.727
H -1.477 0.909 1.491
H 0.481 1.591 -3.059
C -0.000 0.524 -0.735
H -1.177 -0.115 3.749
C -1.563 -1.213 1.264
O -1.067 0.951 -1.102
H 2.106 -0.746 -3.721
H -0.914 -2.085 1.372
H 2.664 0.782 -3.520
C -0.334 0.016 3.071
H 0.185 0.933 3.349
H 0.978 1.123 1.020
O 1.010 0.250 -1.577
H -0.123 -0.059 -3.278
N 1.860 0.231 -3.782
C 0.387 0.262 0.697
C 0.734 0.537 -2.980
C -0.806 0.059 1.623
SMILES: CC(C)CC(=O)OCN

21
C6H12O2S
H 1.816 0.625 -0.689
H 0.140 -0.489 -2.323
H -1.123 1.142 -0.075
C 0.976 0.751 -0.008
S -1.123 -2.830 1.857
O 1.592 -1.463 0.731
H -1.105 2.408 -2.212
H 1.167 1.616 0.629
H -1.573 -0.075 -2.214
C -0.670 -0.254 -1.630
C -0.179 2.208 -1.673
H 0.613 2.065 -2.411
C 0.916 -0.473 0.858
C -0.200 -1.499 2.641
O -0.029 -0.348 1.816
C -0.321 0.972 -0.796
H -0.097 -3.288 1.133
H -0.790 -1.163 3.487
H 0.067 3.090 -1.082
H -0.845 -1.130 -1.005
H 0.768 -1.865 2.967
SMILES: CC(C)CC(=O)OCS

22
C6H11NO4
C -1.486 -2.470 -0.435
C 0.923 0.193 -0.967
O -2.168 -0.918 1.199
C 2.383 1.489 0.583
H 3.182 0.758 0.464
H 2.529 2.274 -0.162
H 0.899 0.060 1.168
O -0.307 -1.749 -0.430
H 0.959 0.956 -1.743
H 2.481 1.943 1.569
H -2.005 -2.440 -1.388
H -0.024 2.662 -0.133
C 1.011 0.848 0.420
O -1.315 -0.248 -1.775
C -0.351 -0.569 -1.140
N -2.473 -1.909 0.568
C -0.098 1.873 0.617
H -0.017 2.334 1.601
H 1.758 -0.494 -1.100
H -1.085 1.420 0.540
H -1.279 -3.481 -0.107
O -3.516 -2.533 0.650
SMILES: CC(C)CC(=O)OC[N+](=O)[O-]

23
C7H11F3O2
F -1.321 -0.819 2.360
O 1.036 -0.383 0.486
C -1.067 -2.112 2.132
H 1.026 -1.968 2.345
H 0.926 2.676 -2.212
H -1.505 2.526 -0.242
H -0.754 2.427 -2.677
O 0.275 -2.077 -0.792
F -2.002 -2.559 1.294
C 0.156 1.917 -2.365
H 0.456 -3.392 1.433
C 0.327 -2.326 1.595
H 0.164 2.815 0.247
H 0.477 1.268 -3.179
C 1.203 0.426 -0.698
C -0.085 1.130 -1.083
H 1.560 -0.208 -1.507
H -0.835 0.361 -1.279
H 1.971 1.148 -0.427
C 0.533 -1.604 0.282
H -0.745 1.477 0.957
C -0.574 2.036 0.039
F -1.222 -2.760 3.292
SMILES: CC(C)COC(=O)CC(F)(F)F